Calculated deprotonation enthalpies (gas phase, 298.15 K, from a machine-learned potential, ±0.5 kcal/mol):

O=C(O)c1cc(F)on1

{"ion_formed": "O=C([O-])c1cc(F)on1", "atom": "O", "deprotonation_enthalpy_kcal_per_mol": 330.6}

O=C(O)c1cc(O)no1

{"ion_formed": "O=C([O-])c1cc(O)no1", "atom": "O", "deprotonation_enthalpy_kcal_per_mol": 330.0}
{"ion_formed": "O=C(O)c1cc([O-])no1", "atom": "O", "deprotonation_enthalpy_kcal_per_mol": 331.7}

O=Cc1cc(CO)no1

{"ion_formed": "O=Cc1cc(C[O-])no1", "atom": "O", "deprotonation_enthalpy_kcal_per_mol": 358.3}

O=Cc1cc(O)no1

{"ion_formed": "O=Cc1cc([O-])no1", "atom": "O", "deprotonation_enthalpy_kcal_per_mol": 334.1}